## Conformers (calculated, isolated molecules, atoms numbered as in the SMILES, hydrogens last, from a machine-learned potential, ±0.004 eV)

### CO[C@]1(N(C#N)C(C)C)CO1

| conformer | shape | ΔE (eV) |
| --- | --- | --- |
| 1 | C1-O2-C3-N4 -67°; O2-C3-N4-C5 168°; C3-N4-C7-C8 -73° | 0.000 |
| 2 | C1-O2-C3-N4 70°; O2-C3-N4-C5 -96°; C3-N4-C7-C8 -95° | 0.046 |
| 3 | C1-O2-C3-N4 -72°; O2-C3-N4-C5 92°; C3-N4-C7-C8 -146° | 0.051 |
| 4 | C1-O2-C3-N4 -60°; O2-C3-N4-C5 -87°; C3-N4-C7-C8 -148° | 0.057 |

### CO[C@]1(N(C#N)[C@H]2[C@H](F)[C@H]2N(C)C)CSCS1

| conformer | shape | ΔE (eV) |
| --- | --- | --- |
| 1 | C1-O2-C3-N4 -56°; O2-C3-N4-C5 105°; C3-N4-C7-C8 48°; C8-C10-N11-C12 -73° | 0.000 |
| 2 | C1-O2-C3-N4 -62°; O2-C3-N4-C5 -50°; C3-N4-C7-C8 -177°; C8-C10-N11-C12 -73° | 0.050 |
| 3 | C1-O2-C3-N4 -60°; O2-C3-N4-C5 -47°; C3-N4-C7-C8 173°; C8-C10-N11-C12 158° | 0.051 |
| 4 | C1-O2-C3-N4 -55°; O2-C3-N4-C5 -53°; C3-N4-C7-C8 81°; C8-C10-N11-C12 169° | 0.071 |
| 5 | C1-O2-C3-N4 64°; O2-C3-N4-C5 -94°; C3-N4-C7-C8 -164°; C8-C10-N11-C12 -70° | 0.086 |

### CO[C@]1(N(C#N)[C@H]2[C@H](F)[C@@H]2N(C)C)CSCS1

| conformer | shape | ΔE (eV) |
| --- | --- | --- |
| 1 | C1-O2-C3-N4 -55°; O2-C3-N4-C5 -55°; C3-N4-C7-C8 87°; C8-C10-N11-C12 -155° | 0.000 |
| 2 | C1-O2-C3-N4 -58°; O2-C3-N4-C5 95°; C3-N4-C7-C8 58°; C8-C10-N11-C12 81° | 0.009 |
| 3 | C1-O2-C3-N4 73°; O2-C3-N4-C5 -97°; C3-N4-C7-C8 90°; C8-C10-N11-C12 -155° | 0.031 |
| 4 | C1-O2-C3-N4 74°; O2-C3-N4-C5 -152°; C3-N4-C7-C8 -152°; C8-C10-N11-C12 -154° | 0.054 |
| 5 | C1-O2-C3-N4 178°; O2-C3-N4-C5 -85°; C3-N4-C7-C8 -149°; C8-C10-N11-C12 -155° | 0.094 |

### CO[C@]1(N(C#N)[C@H]2[C@@H](F)[C@@H]2N(C)C)CSCS1

| conformer | shape | ΔE (eV) |
| --- | --- | --- |
| 1 | C1-O2-C3-N4 72°; O2-C3-N4-C5 41°; C3-N4-C7-C8 92°; C8-C10-N11-C12 85° | 0.000 |
| 2 | C1-O2-C3-N4 175°; O2-C3-N4-C5 -176°; C3-N4-C7-C8 -155°; C8-C10-N11-C12 85° | 0.008 |
| 3 | C1-O2-C3-N4 -59°; O2-C3-N4-C5 -46°; C3-N4-C7-C8 -152°; C8-C10-N11-C12 84° | 0.012 |
| 4 | C1-O2-C3-N4 -72°; O2-C3-N4-C5 158°; C3-N4-C7-C8 94°; C8-C10-N11-C12 85° | 0.012 |
| 5 | C1-O2-C3-N4 73°; O2-C3-N4-C5 -154°; C3-N4-C7-C8 -148°; C8-C10-N11-C12 84° | 0.020 |

### CO[C@]1(N(C)C)CC[C@H](O)C[C@H]1/C=C/c1ccccc1C#N

| conformer | shape | ΔE (eV) |
| --- | --- | --- |
| 1 | C1-O2-C3-N4 62°; O2-C3-N4-C5 -161°; C8-C9-O10-H37 -174°; C11-C12-C13-C14 -115°; C13-C14-C15-C16 -30°; O2 on C3 axial; N4 on C3 equatorial; O10 on C9 equatorial; C13 on C12 axial | 0.000 |
| 2 | C1-O2-C3-N4 64°; O2-C3-N4-C5 47°; C8-C9-O10-H37 -174°; C11-C12-C13-C14 -104°; C13-C14-C15-C16 -26°; O2 on C3 axial; N4 on C3 equatorial; O10 on C9 equatorial; C13 on C12 axial | 0.061 |
| 3 | C1-O2-C3-N4 175°; O2-C3-N4-C5 59°; C8-C9-O10-H37 180°; C11-C12-C13-C14 -14°; C13-C14-C15-C16 -143°; O2 on C3 equatorial; N4 on C3 axial; O10 on C9 axial; C13 on C12 equatorial | 0.120 |
| 4 | C1-O2-C3-N4 -60°; O2-C3-N4-C5 -60°; C8-C9-O10-H37 -57°; C11-C12-C13-C14 -92°; C13-C14-C15-C16 -159°; O2 on C3 axial; N4 on C3 equatorial; O10 on C9 equatorial; C13 on C12 axial | 0.162 |
| 5 | C1-O2-C3-N4 -61°; O2-C3-N4-C5 -58°; C8-C9-O10-H37 53°; C11-C12-C13-C14 -93°; C13-C14-C15-C16 -25°; O2 on C3 axial; N4 on C3 equatorial; O10 on C9 equatorial; C13 on C12 axial | 0.176 |

### CO[C@]1(N(C)C)CC[C@H](O)C[C@@H]1/C=C\c1ccccc1C#N

| conformer | shape | ΔE (eV) |
| --- | --- | --- |
| 1 | C1-O2-C3-N4 61°; O2-C3-N4-C5 -174°; C8-C9-O10-H37 -172°; C11-C12-C13-C14 92°; C13-C14-C15-C16 69°; O2 on C3 axial; N4 on C3 equatorial; O10 on C9 equatorial; C13 on C12 equatorial | 0.000 |
| 2 | C1-O2-C3-N4 70°; O2-C3-N4-C5 -106°; C8-C9-O10-H37 -179°; C11-C12-C13-C14 126°; C13-C14-C15-C16 119°; O2 on C3 axial; N4 on C3 equatorial; O10 on C9 equatorial; C13 on C12 equatorial | 0.027 |
| 3 | C1-O2-C3-N4 69°; O2-C3-N4-C5 30°; C8-C9-O10-H37 57°; C11-C12-C13-C14 118°; C13-C14-C15-C16 -58°; O2 on C3 axial; N4 on C3 equatorial; O10 on C9 equatorial; C13 on C12 equatorial | 0.050 |
| 4 | C1-O2-C3-N4 -52°; O2-C3-N4-C5 154°; C8-C9-O10-H37 -176°; C11-C12-C13-C14 107°; C13-C14-C15-C16 -49°; O2 on C3 equatorial; N4 on C3 axial; O10 on C9 axial; C13 on C12 axial | 0.128 |
| 5 | C1-O2-C3-N4 62°; O2-C3-N4-C5 178°; C8-C9-O10-H37 60°; C11-C12-C13-C14 -24°; C13-C14-C15-C16 -55°; O2 on C3 axial; N4 on C3 equatorial; O10 on C9 equatorial; C13 on C12 equatorial | 0.149 |